## Reaction enthalpies from bond strengths, calculated (isolated molecules, 298.15 K, bond dissociation enthalpies in kJ/mol, from a machine-learned potential, ±2 kJ/mol)

CC(=O)CCC(C#N)N(C)C + Cl (hydrogen chloride) → CN(C)C(C#N)CCl + CC(C)=O (acetone)
Broken: C-C in CC(=O)CCC(C#N)N(C)C 362, Cl-H in Cl (hydrogen chloride) 431
Formed: C-Cl in CN(C)C(C#N)CCl 348, C-H in CC(C)=O (acetone) 403
ΔH = 793 - 751 = 42 kJ/mol